A relaxed molecule, calculated positions (Å). Atoms in no particular order

26
C12H10F3N
C -0.679 -0.026 0.816
H 0.642 2.412 1.211
C 0.428 -0.126 -0.027
H 0.918 1.967 -2.479
F -2.506 -3.504 2.117
C -0.771 2.314 -1.305
H 1.628 -1.473 -1.189
H 2.403 2.196 1.158
C -1.912 -3.595 0.923
N -1.908 2.478 -1.169
H 2.449 3.327 -1.091
F -2.885 -3.763 0.016
C 0.024 -2.508 -0.224
C -1.075 -2.388 0.618
C 0.767 -1.379 -0.540
C -1.429 -1.150 1.138
H -0.972 0.932 1.222
C 1.237 1.071 -0.415
H 0.989 4.169 -0.524
H 2.191 0.740 -0.828
C 1.497 2.241 0.558
C 0.668 2.122 -1.432
F -1.185 -4.720 0.923
C 1.464 3.201 -0.648
H 0.299 -3.473 -0.622
H -2.284 -1.063 1.793

Bonds of each atom but hydrogen, with their lengths:
C1: C3 1.395, C16 1.389, H17 1.081
C3: C1 1.395, C15 1.396, C18 1.496
F5: C9 1.337
C6: N10 1.157, C22 1.457
C9: F5 1.337, F12 1.341, C14 1.500, F23 1.339
N10: C6 1.157
F12: C9 1.341
C13: C14 1.390, C15 1.388, H25 1.079
C14: C9 1.500, C13 1.390, C16 1.389
C15: C3 1.396, H7 1.082, C13 1.388
C16: C1 1.389, C14 1.389, H26 1.081
C18: C3 1.496, H20 1.091, C21 1.544, C22 1.569
C21: H2 1.089, H8 1.088, C18 1.544, C24 1.542
C22: H4 1.088, C6 1.457, C18 1.569, C24 1.553
F23: C9 1.339
C24: H11 1.087, H19 1.085, C21 1.542, C22 1.553

Triple bond: C6#N10
Aromatic bonds: C1:C3, C1:C16, C3:C15, C13:C14, C13:C15, C14:C16

SMILES: N#C[C@H]1CC[C@H]1c1ccc(C(F)(F)F)cc1

Atoms in the order of the SMILES: N10, C6, C22, C24, C21, C18, C3, C1, C16, C14, C9, F5, F23, F12, C13, C15